Computed geometry (isolated molecules, Å, at the energy minimum)

NCN1CN[C@@H]2CC[C@]2(Cl)C1, C7H14ClN3:

Rotational constants (GHz): 1.473, 0.709, 0.577

25
C7H14ClN3
C 1.23 -0.47 -0.40
N -1.12 0.03 -0.01
H -0.85 -1.21 1.70
H 1.91 -1.07 1.65
H -2.52 -0.45 -2.36
H 1.05 1.67 -0.75
N 0.43 0.41 1.80
H -0.38 -1.86 -0.56
H 2.60 1.77 1.24
C -2.51 -0.29 -0.33
C 1.55 -0.21 1.10
H 0.41 1.40 1.59
C -0.85 -0.14 1.42
Cl 2.29 -1.76 -1.04
H -2.69 1.08 -1.81
H 2.44 0.98 -1.62
C -0.20 -0.80 -0.77
N -2.95 0.12 -1.64
H 3.56 0.45 0.55
H -3.13 0.22 0.41
C 1.84 0.91 -0.72
H -2.70 -1.37 -0.23
C 2.56 0.86 0.64
H -0.35 -0.63 -1.84
H -1.63 0.36 1.98

NCN1CN[C@@H]2CNCC[C@@H]2C1, C8H18N4:

Rotational constants (GHz): 1.623, 0.650, 0.598

30
C8H18N4
H 0.12 -1.27 -0.29
N 0.62 1.95 -0.26
H -2.83 0.01 1.69
H -1.93 0.95 -0.20
C -1.00 -0.51 2.70
H 1.87 0.42 -0.86
H -1.29 -1.35 3.32
H 0.75 0.12 -3.73
H -0.48 -1.08 -3.35
H 1.18 -2.27 -2.11
H -1.40 -1.20 -1.20
C -0.10 1.27 0.83
H 1.83 0.36 1.20
C 0.92 0.57 1.75
C -0.60 -0.59 -0.76
H 1.49 1.62 -2.10
H -1.14 0.40 3.30
N 0.38 -0.68 2.28
C 0.41 -0.58 -2.97
H -0.59 2.06 1.41
N 1.44 -1.59 -2.80
N -0.01 0.21 -1.82
H 0.95 -0.99 3.05
H -0.02 2.62 -0.69
H 1.19 1.28 2.55
H 2.32 -1.18 -2.51
C 1.07 1.04 -1.28
H -2.08 -1.47 1.11
C -1.19 0.33 0.31
C -1.87 -0.45 1.45